Deprotonation enthalpies, computed (gas phase, 298.15 K, machine-learned potential, ±2 kJ/mol):

**CN(C)C(NC(=O)c1ccccc1)S(C)(=O)=O**

{"ion_formed": "CN(C)C([N-]C(=O)c1ccccc1)S(C)(=O)=O", "atom": "N", "deprotonation_enthalpy_kj_per_mol": 1401.1}
{"ion_formed": "[CH2-]S(=O)(=O)C(NC(=O)c1ccccc1)N(C)C", "atom": "C", "deprotonation_enthalpy_kj_per_mol": 1495.9}
{"ion_formed": "CN(C)[C-](NC(=O)c1ccccc1)S(C)(=O)=O", "atom": "C", "deprotonation_enthalpy_kj_per_mol": 1524.8}

**CC(=O)c1cc(C)n[nH]1**

{"ion_formed": "[CH2-]C(=O)c1cc(C)n[nH]1", "atom": "C", "deprotonation_enthalpy_kj_per_mol": 1489.6}

**O=C(O)C1OC1F**

{"ion_formed": "O=C([O-])C1OC1F", "atom": "O", "deprotonation_enthalpy_kj_per_mol": 1389.2}
{"ion_formed": "O=C(O)[C-]1OC1F", "atom": "C", "deprotonation_enthalpy_kj_per_mol": 1517.1}

**N#CCC1C=CCCC1C(F)F**

{"ion_formed": "N#C[CH-]C1C=CCCC1C(F)F", "atom": "C", "deprotonation_enthalpy_kj_per_mol": 1522.5}

**SC1CCCC(c2ccccc2)C1**

{"ion_formed": "[S-]C1CCCC(c2ccccc2)C1", "atom": "S", "deprotonation_enthalpy_kj_per_mol": 1464.1}

**CC(C)CC(=O)Cc1ccc(C(F)(F)F)cc1**

{"ion_formed": "CC(C)CC(=O)[CH-]c1ccc(C(F)(F)F)cc1", "atom": "C", "deprotonation_enthalpy_kj_per_mol": 1419.3}
{"ion_formed": "CC(C)[CH-]C(=O)Cc1ccc(C(F)(F)F)cc1", "atom": "C", "deprotonation_enthalpy_kj_per_mol": 1484.3}

**COP(=O)(OC)C1CCCC(NC(C)=O)C1**

{"ion_formed": "COP(=O)(OC)C1CCCC([N-]C(C)=O)C1", "atom": "N", "deprotonation_enthalpy_kj_per_mol": 1474.6}
{"ion_formed": "[CH2-]C(=O)NC1CCCC(P(=O)(OC)OC)C1", "atom": "C", "deprotonation_enthalpy_kj_per_mol": 1557.2}